Isomers (computed, isolated molecules, 298.15 K)

C11H12N6O3 (±0.04 eV)

isomer                               ΔH relative to the lowest isomer listed (eV)
O=C(Nc1cn[nH]c1)N(CCO)C(=O)c1ccnnc1  1.323
CC(=O)Nc1cncnc1NC(=O)Nc1cc(C)no1     0.000

C12H12S (±0.01 eV)

isomer                           ΔH relative to the lowest isomer listed (eV)
C#CC/C=C\[C@@H]1C[C@@H]1c1cccs1  0.065
C#CC/C=C\[C@@H]1C[C@H]1c1cccs1   0.047
C#CC/C=C/[C@@H]1C[C@H]1c1cccs1   0.015
C#CC/C=C/[C@@H]1C[C@@H]1c1cccs1  0.000

C8H7NO2 (±0.02 eV)

isomer               ΔH relative to the lowest isomer listed (eV)
OCc1ccc2nocc2c1      2.323
NC(=O)CC#Cc1ccco1    2.131
NC(=O)C(=O)c1ccccc1  0.000

C10H12O (±0.02 eV)

isomer                        ΔH relative to the lowest isomer listed (eV)
C#C[C@@H]1CC[C@@H](CC=C)C1=O  1.788
C=Cc1ccc(C2CCC2)o1            1.156
C=Cc1cccc(CCO)c1              0.000